Binding of pairs of molecules, calculated (isolated molecules, best geometry found, against the relaxed molecules far apart, from a machine-learned potential, ±0.1 kcal/mol)

| pair | interaction energy (kcal/mol) | closest contact |
| --- | --- | --- |
| CO/C(C)=N/O with CF (fluoromethane) | -5.0 | H···F 1.92 Å |

18
CO/C(C)=N/O and CF, interaction energy -5.0 kcal/mol
C -1.7995 0.0831 -1.4065
O -0.5772 0.4285 -2.0486
C 0.5148 0.4356 -1.2598
C 1.7714 0.8121 -1.9628
N 0.4003 0.1386 -0.0235
O 1.6609 0.2194 0.6053
H -2.5612 0.1444 -2.1758
H -1.7462 -0.9265 -1.0022
H -2.0158 0.7773 -0.5965
H 1.5832 0.8933 -3.0284
H 2.5402 0.0680 -1.7700
H 2.1382 1.7628 -1.5802
H 1.4433 -0.0117 1.5146
C -0.7441 -0.9887 2.9344
F 0.5705 -0.5637 3.1337
H -0.7990 -2.0420 3.1928
H -1.3877 -0.4028 3.5836
H -0.9920 -0.8276 1.8900